Distorted molecules, computed positions (Å) and forces (eV/Å, ±0.009). Atoms in the order of the SMILES, hydrogens last

N[C@](O)(CO)C[N+](=O)[O-]

Energy above the relaxed shape: 1.30 eV

atom x y z Fx Fy Fz
N1 -1.03 -1.00 -0.28 -0.80 1.43 -0.30
C2 -0.08 -0.14 0.40 -3.97 -0.89 2.31
O3 0.50 -0.81 1.45 1.46 -0.38 1.12
C4 -0.86 1.07 1.07 -4.93 -6.73 -2.75
O5 -1.64 1.70 0.10 1.31 3.06 1.38
C6 0.78 0.46 -0.51 5.80 0.26 -1.66
N7 1.59 -0.49 -1.39 0.56 -2.69 0.32
O8 2.00 -0.26 -2.51 -0.65 0.97 0.61
O9 1.81 -1.60 -0.83 -0.10 0.67 -0.27
H10 -0.55 -1.68 -0.80 0.30 -0.88 -0.49
H11 -1.71 -1.45 0.33 0.35 0.07 0.24
H12 1.15 -1.44 1.09 -0.34 0.26 0.07
H13 -1.53 0.51 1.80 0.63 0.61 -0.50
H14 -0.33 1.66 1.60 3.74 4.10 2.81
H15 -2.05 1.07 -0.42 -1.17 -2.12 -1.43
H16 0.46 1.11 -1.22 -1.80 2.08 -1.55
H17 1.63 0.93 0.02 -0.40 0.17 0.07

COCCc1cccc(C=O)c1

Energy above the relaxed shape: 0.15 eV

atom x y z Fx Fy Fz
C1 0.33 3.56 0.56 2.53 -2.17 -0.62
O2 -0.03 2.28 1.03 -0.01 -0.14 0.03
C3 -1.20 1.82 0.39 0.03 0.01 0.04
C4 -1.49 0.41 0.88 -0.03 0.00 0.00
C5 -0.44 -0.58 0.44 0.00 -0.02 -0.02
C6 0.74 -0.74 1.18 -0.01 0.00 0.01
C7 1.73 -1.62 0.77 0.01 0.00 -0.01
C8 1.55 -2.36 -0.40 -0.01 0.00 -0.01
C9 0.39 -2.21 -1.14 0.02 -0.01 0.01
C10 0.21 -2.99 -2.38 0.01 -0.02 -0.01
O11 -0.76 -2.93 -3.10 0.00 0.00 0.00
C12 -0.60 -1.32 -0.72 0.00 0.02 0.03
H13 -0.40 4.23 0.73 -2.65 2.39 0.61
H14 1.22 3.86 1.11 0.06 -0.04 -0.02
H15 0.56 3.54 -0.51 0.07 -0.04 0.00
H16 -2.04 2.48 0.63 -0.02 0.00 -0.01
H17 -1.06 1.82 -0.70 0.00 0.00 -0.01
H18 -1.56 0.43 1.97 0.00 0.00 -0.02
H19 -2.46 0.10 0.49 0.01 0.00 0.01
H20 0.88 -0.15 2.08 0.00 0.01 0.00
H21 2.63 -1.74 1.35 0.01 0.00 0.00
H22 2.31 -3.06 -0.73 -0.01 0.01 0.00
H23 1.05 -3.67 -2.62 -0.01 0.01 0.00
H24 -1.50 -1.22 -1.32 -0.01 0.00 -0.01

CCN[C@H](C(C)=O)C(=O)O

Energy above the relaxed shape: 0.27 eV

atom x y z Fx Fy Fz
C1 2.89 -0.61 -1.06 1.11 -0.77 -0.03
C2 1.61 0.16 -1.04 -0.77 -0.98 0.86
N3 0.66 -0.47 -0.07 -0.97 0.66 -2.61
C4 -0.61 0.24 0.03 0.37 -0.82 0.38
C5 -1.02 0.33 1.53 -2.05 1.21 -2.61
C6 -2.26 1.07 1.86 -0.75 0.39 -1.81
O7 -0.33 -0.17 2.33 2.23 -1.54 2.57
C8 -1.67 -0.48 -0.79 -1.28 0.19 -0.13
O9 -2.75 0.02 -1.02 0.39 -0.09 0.06
O10 -1.35 -1.70 -1.17 0.96 0.30 0.26
H11 3.62 -0.15 -1.76 -0.46 -0.33 0.51
H12 2.72 -1.66 -1.36 0.03 0.73 0.06
H13 3.35 -0.66 -0.05 -0.22 0.20 -0.61
H14 1.77 1.18 -0.75 0.25 0.89 0.15
H15 1.13 0.16 -2.00 -0.16 -0.01 -0.39
H16 1.03 -0.56 0.82 1.03 -0.18 1.90
H17 -0.58 1.25 -0.34 0.13 0.63 -0.23
H18 -3.08 0.84 1.14 0.54 -0.16 0.56
H19 -2.09 2.13 1.66 0.16 0.11 0.29
H20 -2.55 0.90 2.86 -0.19 -0.08 0.91
H21 -0.39 -1.74 -0.88 -0.34 -0.35 -0.09

C=C[C@H](Cl)N/C=C/C=O

Energy above the relaxed shape: 4.54 eV

atom x y z Fx Fy Fz
C1 -0.60 1.65 2.81 -0.42 5.13 14.99
C2 -0.65 1.55 1.65 -1.17 -0.44 -16.60
C3 -0.39 0.34 0.78 -2.59 -2.40 0.42
Cl4 0.03 -1.19 2.06 -0.13 0.72 -0.85
N5 0.51 0.50 -0.18 3.52 -0.20 -3.76
C6 0.84 -0.31 -1.42 -10.04 0.57 9.36
C7 -0.02 -1.26 -1.64 -1.25 -3.73 -2.26
C8 0.34 -2.00 -2.90 -0.25 -5.65 -3.77
O9 -0.17 -3.12 -3.53 1.87 6.15 4.00
H10 -0.39 0.97 3.55 0.53 -1.57 0.76
H11 -0.85 2.69 3.29 0.47 -1.82 -0.93
H12 -0.95 2.44 0.95 0.57 -1.53 1.27
H13 -1.27 -0.15 0.24 0.46 0.96 1.47
H14 1.36 0.92 0.09 1.00 1.00 0.74
H15 1.64 -0.12 -1.80 8.86 2.50 -4.68
H16 -0.78 -1.56 -0.86 0.83 0.23 -1.66
H17 1.36 -1.71 -3.46 -2.26 0.07 1.50